# Conformers (computed, gas phase, atoms numbered as in the SMILES, hydrogens last, from a machine-learned potential, ±0.1 kcal/mol)

## O=C(n1ncnn1)[C@@]12CCCC[C@@H]1N[C@](F)(OC(F)(F)F)CC2

conformer  shape                                                                              energy above the lowest (kcal/mol)
1          O1-C2-N3-N4 8°; O1-C2-C8-C9 -124°; N14-C15-O17-C18 74°; C15-O17-C18-F19 -158°      0.00
2          O1-C2-N3-N4 167°; O1-C2-C8-C9 5°; N14-C15-O17-C18 155°; C15-O17-C18-F19 -77°       0.80
3          O1-C2-N3-N4 -168°; O1-C2-C8-C9 -124°; N14-C15-O17-C18 -169°; C15-O17-C18-F19 -40°  0.95
4          O1-C2-N3-N4 9°; O1-C2-C8-C9 -125°; N14-C15-O17-C18 -177°; C15-O17-C18-F19 -44°     1.02
5          O1-C2-N3-N4 163°; O1-C2-C8-C9 6°; N14-C15-O17-C18 -170°; C15-O17-C18-F19 -162°     1.42

## O=C(n1ncnn1)[C@@]12CCCC[C@H]1N[C@@](F)(OC(F)(F)F)CC2

conformer  shape                                                                                                                                                                                                                                                                               energy above the lowest (kcal/mol)
1          O1-C2-N3-N4 -4°; O1-C2-C8-C9 -112°; N14-C15-O17-C18 166°; C15-O17-C18-F19 46°; C2 on C8 axial; C23 on C8 equatorial; N14 on C13 equatorial; C2 on C8 axial; C9 on C8 equatorial; C12 on C13 equatorial; F16 on C15 axial; O17 on C15 equatorial                                     0.00
2          O1-C2-N3-N4 -4°; O1-C2-C8-C9 -111°; N14-C15-O17-C18 -81°; C15-O17-C18-F19 -79°; C2 on C8 axial; C23 on C8 equatorial; N14 on C13 equatorial; C2 on C8 axial; C9 on C8 equatorial; C12 on C13 equatorial; F16 on C15 axial; O17 on C15 equatorial                                    0.24
3          O1-C2-N3-N4 178°; O1-C2-C8-C9 -113°; N14-C15-O17-C18 167°; C15-O17-C18-F19 167°; C2 on C8 axial; C23 on C8 equatorial; N14 on C13 equatorial; C2 on C8 axial; C9 on C8 equatorial; C12 on C13 equatorial; F16 on C15 axial; O17 on C15 equatorial                                   0.68
4          O1-C2-N3-N4 -167°; O1-C2-C8-C9 -126°; N14-C15-O17-C18 -81°; C15-O17-C18-F19 45°; C2 on C8 axial; C23 on C8 equatorial; N14 on C13 equatorial; C2 on C8 axial; C9 on C8 equatorial; C12 on C13 equatorial; F16 on C15 axial; O17 on C15 equatorial; hydrogen bond N14-H···O1 2.29 Å  0.81
5          O1-C2-N3-N4 -4°; O1-C2-C8-C9 -111°; N14-C15-O17-C18 88°; C15-O17-C18-F19 74°; C2 on C8 axial; C23 on C8 equatorial; N14 on C13 equatorial; C2 on C8 axial; C9 on C8 equatorial; C12 on C13 equatorial; F16 on C15 axial; O17 on C15 equatorial                                      1.02

## O=C(n1ncnn1)[C@@]12CCCC[C@H]1N[C@](F)(OC(F)(F)F)CC2

conformer  shape                                                                                                                                                                                                                                               energy above the lowest (kcal/mol)
1          O1-C2-N3-N4 -5°; O1-C2-C8-C9 -110°; N14-C15-O17-C18 -172°; C15-O17-C18-F19 80°; C2 on C8 axial; C23 on C8 equatorial; N14 on C13 equatorial; C2 on C8 axial; C9 on C8 equatorial; C12 on C13 equatorial; F16 on C15 equatorial; O17 on C15 axial    0.00
2          O1-C2-N3-N4 -5°; O1-C2-C8-C9 -111°; N14-C15-O17-C18 75°; C15-O17-C18-F19 79°; C2 on C8 axial; C23 on C8 equatorial; N14 on C13 equatorial; C2 on C8 axial; C9 on C8 equatorial; C12 on C13 equatorial; F16 on C15 equatorial; O17 on C15 axial      0.00
3          O1-C2-N3-N4 168°; O1-C2-C8-C9 -109°; N14-C15-O17-C18 -172°; C15-O17-C18-F19 -42°; C2 on C8 axial; C23 on C8 equatorial; N14 on C13 equatorial; C2 on C8 axial; C9 on C8 equatorial; C12 on C13 equatorial; F16 on C15 equatorial; O17 on C15 axial  0.60
4          O1-C2-N3-N4 177°; O1-C2-C8-C9 -113°; N14-C15-O17-C18 74°; C15-O17-C18-F19 78°; C2 on C8 axial; C23 on C8 equatorial; N14 on C13 equatorial; C2 on C8 axial; C9 on C8 equatorial; C12 on C13 equatorial; F16 on C15 equatorial; O17 on C15 axial     0.68

## O=CC#C[C@@H]1C[C@@H](OC(F)(F)F)CS1

conformer  shape                                  energy above the lowest (kcal/mol)
1          C6-C7-O8-C9 -145°; C7-O8-C9-F10 64°    0.00
2          C6-C7-O8-C9 -102°; C7-O8-C9-F10 178°   0.15
3          C6-C7-O8-C9 -150°; C7-O8-C9-F10 -176°  0.37
4          C6-C7-O8-C9 -102°; C7-O8-C9-F10 -64°   0.53
5          C6-C7-O8-C9 -69°; C7-O8-C9-F10 -42°    0.74

## O=CC#C[C@@H]1C[C@H](OC(F)(F)F)CS1

conformer  shape                                energy above the lowest (kcal/mol)
1          C6-C7-O8-C9 147°; C7-O8-C9-F10 176°  0.00
2          C6-C7-O8-C9 100°; C7-O8-C9-F10 -56°  0.10
3          C6-C7-O8-C9 98°; C7-O8-C9-F10 -56°   0.12
4          C6-C7-O8-C9 99°; C7-O8-C9-F10 63°    0.13
5          C6-C7-O8-C9 146°; C7-O8-C9-F10 58°   0.25

## O=CC#C[C@@H]1SO[C@@H]([C@@H](O)Cl)C[C@H](F)[C@@H]1[C@@H](Br)n1cnnn1

conformer  shape                                                                                                              energy above the lowest (kcal/mol)
1          O7-C8-C9-O10 -51°; C8-C9-O10-H27 47°; C13-C15-C16-Br17 64°; C15-C16-N18-C19 133°; hydrogen bond O10-H···O7 2.22 Å  0.00
2          O7-C8-C9-O10 -180°; C8-C9-O10-H27 177°; C13-C15-C16-Br17 64°; C15-C16-N18-C19 133°                                 1.87
3          O7-C8-C9-O10 -55°; C8-C9-O10-H27 52°; C13-C15-C16-Br17 66°; C15-C16-N18-C19 133°                                   2.83
4          O7-C8-C9-O10 71°; C8-C9-O10-H27 -169°; C13-C15-C16-Br17 65°; C15-C16-N18-C19 131°                                  3.58
5          O7-C8-C9-O10 -51°; C8-C9-O10-H27 47°; C13-C15-C16-Br17 60°; C15-C16-N18-C19 -58°; hydrogen bond O10-H···O7 2.23 Å  3.99